**Bond strengths of COC(=O)c1cccc(C=CCO)c1, computed (gas phase, 298.15 K, from a machine-learned potential, ±0.6 kcal/mol)**

| bond | radicals formed | bond dissociation enthalpy (kcal/mol) |
| --- | --- | --- |
| C-O | [CH2]C=Cc1cccc(C(=O)OC)c1 + [OH] | 74.9 |
| C-H | COC(=O)c1cccc(C=C[CH]O)c1 + [H] | 76.1 |
| C-O | [CH3] + [O]C(=O)c1cccc(C=CCO)c1 | 87.7 |
| C-C | [CH]=Cc1cccc(C(=O)OC)c1 + [CH2]O | 97.8 |
| C-H | [CH2]OC(=O)c1cccc(C=CCO)c1 + [H] | 99.2 |
| C-O | C[O] + O=[C]c1cccc(C=CCO)c1 | 100.7 |
| C-H | COC(=O)c1cccc([C]=CCO)c1 + [H] | 104.6 |
| O-H | COC(=O)c1cccc(C=CC[O])c1 + [H] | 105.2 |
| C-C | CO[C]=O + OCC=Cc1c[c]ccc1 | 107.7 |
| C-H | COC(=O)c1cccc(C=[C]CO)c1 + [H] | 109.4 |
| C-H | COC(=O)c1cc[c]c(C=CCO)c1 + [H] | 112.3 |
| C-H | COC(=O)c1c[c]cc(C=CCO)c1 + [H] | 112.9 |
| C-H | COC(=O)c1[c]c(C=CCO)ccc1 + [H] | 113.3 |
| C-H | COC(=O)c1[c]ccc(C=CCO)c1 + [H] | 114.1 |
| C-C | COC(=O)c1c[c]ccc1 + [CH]=CCO | 117.0 |